Calculated proton affinities of COC(O)(CS(C)=O)B(O)O (gas phase, 298.15 K, ±0.5 kcal/mol)

ion formed: atom, proton affinity (kcal/mol)
- COC(O)(CS(C)=[OH+])B(O)O: O, 217.8